**Vibrations (calculated, isolated molecules, harmonic)**

C=C[C@@H]1C[C@H](Cl)CO1, C6H9ClO

Harmonic vibrations (cm^-1): 44, 94, 150, 280, 320, 344, 361, 426, 641, 681, 726, 792, 824, 916, 946, 961, 983, 1007, 1020, 1033, 1096, 1117, 1153, 1238, 1243, 1256, 1303, 1312, 1325, 1327, 1358, 1387, 1470, 1488, 1513, 1697, 2985, 3025, 3068, 3133, 3136, 3139, 3144, 3168, 3239
Zero-point energy: 3.835 eV
Entropy at 298.15 K (vibrations below 60 cm^-1 counted as 60): 371.3 J/(mol K)
Rotational constants (GHz): 2.841, 1.214, 1.042

C=C[C@@H]1C[C@@H](S)CO1, C6H10OS

Harmonic vibrations (cm^-1): 56, 86, 153, 206, 247, 290, 320, 401, 470, 563, 627, 761, 787, 853, 918, 928, 948, 952, 979, 1011, 1022, 1064, 1092, 1113, 1153, 1199, 1260, 1262, 1303, 1306, 1320, 1342, 1375, 1395, 1442, 1492, 1528, 1693, 2692, 3014, 3042, 3057, 3075, 3104, 3130, 3146, 3160, 3251
Zero-point energy: 4.066 eV
Entropy at 298.15 K (vibrations below 60 cm^-1 counted as 60): 382.6 J/(mol K)
Rotational constants (GHz): 3.620, 1.001, 0.959

C=C[C@@H]1C[C@H](S)CO1, C6H10OS

Harmonic vibrations (cm^-1): 52, 82, 129, 208, 238, 307, 332, 366, 426, 501, 652, 677, 794, 862, 918, 923, 945, 969, 993, 1006, 1016, 1095, 1103, 1135, 1189, 1202, 1255, 1266, 1299, 1313, 1334, 1339, 1369, 1387, 1469, 1490, 1529, 1697, 2693, 3010, 3013, 3045, 3068, 3106, 3133, 3145, 3159, 3240
Zero-point energy: 4.059 eV
Entropy at 298.15 K (vibrations below 60 cm^-1 counted as 60): 386.3 J/(mol K)
Rotational constants (GHz): 4.649, 0.856, 0.769

C=C[C@@H]1C[C@H](SC)CO1, C7H12OS

Harmonic vibrations (cm^-1): 37, 94, 124, 173, 197, 227, 238, 325, 350, 395, 557, 588, 655, 687, 742, 742, 850, 946, 949, 955, 979, 981, 989, 1015, 1037, 1056, 1093, 1104, 1150, 1200, 1236, 1263, 1288, 1307, 1319, 1340, 1365, 1374, 1400, 1453, 1472, 1484, 1503, 1519, 1695, 2966, 2987, 3047, 3072, 3090, 3124, 3125, 3136, 3148, 3153, 3165, 3254
Zero-point energy: 4.880 eV
Entropy at 298.15 K (vibrations below 60 cm^-1 counted as 60): 405.2 J/(mol K)
Rotational constants (GHz): 2.310, 0.996, 0.884

C=C[C@@H]1CO[C@@H](C(=O)O)C1, C7H10O3

Harmonic vibrations (cm^-1): 49, 66, 91, 120, 225, 296, 324, 342, 446, 488, 571, 587, 671, 676, 761, 781, 841, 901, 934, 946, 951, 992, 1017, 1021, 1066, 1105, 1124, 1167, 1202, 1231, 1264, 1277, 1307, 1320, 1327, 1342, 1359, 1395, 1417, 1470, 1497, 1530, 1697, 1847, 3031, 3046, 3065, 3087, 3116, 3136, 3147, 3150, 3242, 3646
Zero-point energy: 4.507 eV
Entropy at 298.15 K (vibrations below 60 cm^-1 counted as 60): 405.7 J/(mol K)
Rotational constants (GHz): 2.495, 0.836, 0.752

C=C[C@@H]1CO[C@H](C(=O)O)C1, C7H10O3

Harmonic vibrations (cm^-1): 40, 63, 76, 131, 209, 290, 305, 339, 423, 474, 566, 607, 672, 683, 740, 752, 853, 901, 934, 946, 966, 990, 1019, 1026, 1081, 1103, 1136, 1178, 1205, 1240, 1262, 1271, 1310, 1325, 1332, 1345, 1363, 1395, 1419, 1470, 1499, 1529, 1697, 1848, 3017, 3049, 3059, 3068, 3125, 3137, 3146, 3149, 3242, 3653
Zero-point energy: 4.504 eV
Entropy at 298.15 K (vibrations below 60 cm^-1 counted as 60): 408.5 J/(mol K)
Rotational constants (GHz): 3.255, 0.727, 0.647